Computed geometry and vibrations (gas phase, Å, at the energy minimum)

**CN(C)c1nccc(S)n1, C6H9N3S**

19
C6H9N3S
C -0.0924 0.5405 2.3564
H -2.4289 1.2804 -0.3251
H -0.6766 0.0488 -3.1228
H 3.4178 -1.2688 -0.0409
N -0.7748 0.6046 1.2161
H 0.8584 -0.2255 -2.2795
N 1.1259 -0.3358 0.0974
S 3.3983 -1.0274 1.2740
C 1.2014 0.0604 2.4534
H -2.7835 -0.3414 -0.9296
H -0.6139 0.8905 3.2387
H 1.7305 0.0153 3.3919
H -2.4369 0.9698 -2.0724
C 1.7665 -0.3776 1.2567
C -0.2131 -0.3820 -2.2385
C -2.1861 0.5601 -1.0966
H -0.4042 -1.4592 -2.2303
C -0.1224 0.1744 0.1221
N -0.7661 0.2729 -1.0709

Harmonic vibrations (cm^-1): 61, 92, 103, 126, 176, 186, 228, 274, 321, 386, 419, 450, 545, 565, 664, 710, 798, 811, 840, 912, 986, 1001, 1026, 1088, 1112, 1132, 1173, 1200, 1242, 1247, 1295, 1379, 1443, 1452, 1462, 1492, 1494, 1512, 1515, 1573, 1592, 1622, 2716, 3011, 3014, 3105, 3108, 3169, 3171, 3178, 3226
Zero-point energy: 93.5 kcal/mol
Entropy at 298.15 K (vibrations below 60 cm^-1 counted as 60): 422.4 J/(mol K)
Rotational constants (GHz): 2.198, 0.779, 0.580

**COC(=O)c1ccnc(-c2ccc(F)cc2)n1, C12H9FN2O2**

26
C12H9FN2O2
O -4.0570 -0.8079 0.8102
H 5.1549 -0.2274 -0.1996
H -4.9166 0.6440 -1.1752
H -4.1355 2.2504 -1.2242
F 5.0255 1.9191 -1.6188
H 0.5958 1.5029 -1.0342
C -1.6828 -0.8342 0.6749
H -4.8345 1.6256 0.2973
C -1.5779 -1.9887 1.4363
C -4.3210 1.3674 -0.6249
C -0.2891 -2.4537 1.6551
C 4.1523 0.1338 -0.3725
C 0.5741 -0.7308 0.4485
C 1.5932 1.1301 -0.8565
H 2.5923 2.6923 -1.9649
N -0.6249 -0.2002 0.1806
N 0.7871 -1.8403 1.1702
C -3.0527 -0.2814 0.3979
O -3.0262 0.8248 -0.3367
H 3.1598 -1.4201 0.7266
C 3.9553 1.2807 -1.1209
H -0.1100 -3.3471 2.2388
C 1.7560 -0.0313 -0.0978
H -2.4552 -2.4801 1.8253
C 2.6959 1.7943 -1.3748
C 3.0414 -0.5224 0.1391

Harmonic vibrations (cm^-1): 32, 36, 73, 74, 110, 159, 174, 175, 205, 271, 325, 330, 357, 382, 423, 437, 449, 504, 539, 589, 592, 642, 689, 726, 770, 794, 815, 836, 837, 869, 885, 889, 982, 997, 1007, 1012, 1014, 1034, 1096, 1112, 1114, 1173, 1185, 1186, 1218, 1230, 1265, 1307, 1318, 1338, 1365, 1417, 1443, 1474, 1489, 1498, 1506, 1555, 1613, 1613, 1645, 1656, 1780, 3068, 3150, 3182, 3186, 3210, 3211, 3223, 3225, 3237
Zero-point energy: 120.5 kcal/mol
Entropy at 298.15 K (vibrations below 60 cm^-1 counted as 60): 501.5 J/(mol K)
Rotational constants (GHz): 0.996, 0.230, 0.187

**COC(=O)c1ccnc(CC(=O)O)n1, C8H8N2O4**

22
C8H8N2O4
C 1.8376 -1.5067 -1.4993
N 1.1462 0.6671 -2.3221
O 1.4042 -3.8420 -1.5922
H -1.7556 -0.6206 3.7076
C 1.1860 -2.8054 -1.0289
O -1.1170 0.1761 1.9713
H -1.5341 1.1531 3.7548
H 0.3004 -1.8067 0.3191
H -2.9398 0.4639 2.9224
H -0.8430 2.9728 -0.8707
C -1.1489 1.2398 1.1786
C -1.8937 0.3100 3.1717
N 0.3495 -0.0854 -0.2181
O 0.4232 -2.7449 0.0653
C 0.4747 1.8046 -2.1446
C -0.2934 2.0565 -1.0151
H 2.7589 -1.4071 -0.9177
O -1.7594 2.2548 1.4000
C -0.3274 1.0517 -0.0647
C 1.0555 -0.2352 -1.3408
H 0.5541 2.5352 -2.9384
H 2.1220 -1.6315 -2.5382

Harmonic vibrations (cm^-1): 34, 50, 65, 88, 112, 153, 174, 203, 234, 312, 342, 374, 384, 427, 497, 515, 570, 637, 701, 710, 757, 809, 828, 846, 889, 895, 947, 971, 1015, 1019, 1027, 1102, 1181, 1186, 1195, 1221, 1233, 1262, 1277, 1351, 1369, 1426, 1453, 1459, 1480, 1496, 1498, 1506, 1617, 1628, 1788, 1833, 3042, 3071, 3156, 3162, 3188, 3192, 3237, 3450
Zero-point energy: 102.4 kcal/mol
Entropy at 298.15 K (vibrations below 60 cm^-1 counted as 60): 473.6 J/(mol K)
Rotational constants (GHz): 1.015, 0.488, 0.336

**COC(=O)c1ccnc(CF)n1, C7H7FN2O2**

19
C7H7FN2O2
N 0.6283 -2.0538 -1.6359
O -0.4416 1.7482 1.2617
H 2.7311 0.4535 -1.8360
H -2.1850 -1.6616 0.1727
C 1.1941 -0.9078 -1.2470
F 3.5025 -1.1396 -0.8864
C -0.5318 -0.2927 0.0789
H -1.2386 2.2149 3.1210
C -1.1856 0.6768 1.0231
N 0.6703 -0.0043 -0.4171
C 2.5701 -0.6195 -1.7722
H -0.3163 3.4867 2.2685
H -1.9730 3.0619 1.7488
C -1.0406 2.6884 2.1633
O -2.2755 0.4733 1.4995
H -1.0377 -3.2450 -1.4380
C -1.2116 -1.4579 -0.2444
H 2.7156 -1.1032 -2.7343
C -0.5748 -2.3183 -1.1260

Harmonic vibrations (cm^-1): 18, 36, 104, 129, 139, 159, 205, 293, 314, 355, 364, 443, 501, 558, 646, 692, 791, 814, 842, 896, 932, 1002, 1010, 1017, 1032, 1064, 1118, 1185, 1186, 1211, 1231, 1270, 1316, 1363, 1397, 1454, 1477, 1492, 1498, 1506, 1506, 1610, 1623, 1780, 3068, 3089, 3152, 3157, 3188, 3189, 3235
Zero-point energy: 88.1 kcal/mol
Entropy at 298.15 K (vibrations below 60 cm^-1 counted as 60): 437.1 J/(mol K)
Rotational constants (GHz): 1.668, 0.577, 0.445

**COC(=O)c1ccnc(N(C)C)n1, C8H11N3O2**

24
C8H11N3O2
N 0.1046 0.0276 0.0237
H -2.3222 0.7708 -3.5338
O 2.0354 -1.1740 2.7333
H -3.3048 0.2594 -2.1496
H -1.7099 2.3309 -0.9228
C -0.7755 -0.4230 -0.8884
H 3.7600 0.7304 2.6911
C 1.5732 -0.4251 1.9076
O 1.8866 0.8642 1.8065
C -0.7310 -2.5543 -0.1067
C -0.9822 1.8860 -1.6084
C 0.5775 -0.8736 0.8747
H 0.6014 -2.9102 1.5750
C -2.3461 0.1241 -2.6594
H 2.4428 1.1937 3.7795
H -2.2662 -0.9106 -2.9704
C 2.8431 1.3076 2.7754
N -1.2309 -1.6892 -0.9799
H 3.0214 2.3517 2.5480
C 0.1994 -2.2080 0.8641
H -1.0973 -3.5704 -0.1852
H -1.0590 2.3861 -2.5713
N -1.2297 0.4720 -1.8050
H 0.0096 2.0338 -1.1979

Harmonic vibrations (cm^-1): 33, 57, 88, 96, 118, 128, 132, 162, 200, 231, 253, 330, 352, 392, 445, 460, 560, 577, 591, 694, 792, 796, 810, 865, 885, 992, 1006, 1006, 1042, 1087, 1099, 1132, 1174, 1183, 1185, 1228, 1238, 1244, 1295, 1352, 1386, 1444, 1453, 1472, 1488, 1493, 1495, 1497, 1507, 1514, 1516, 1579, 1607, 1636, 1778, 3009, 3013, 3066, 3102, 3104, 3147, 3173, 3174, 3175, 3183, 3245
Zero-point energy: 120.9 kcal/mol
Entropy at 298.15 K (vibrations below 60 cm^-1 counted as 60): 481.3 J/(mol K)
Rotational constants (GHz): 1.497, 0.509, 0.383

**COC(=O)c1ccnc(OC(C)=O)n1, C8H8N2O4**

22
C8H8N2O4
H -3.4768 -1.6156 0.0020
C -0.4966 -0.8877 -0.9569
O 1.2822 -2.6364 -0.2396
C -2.5360 -1.0847 -0.0482
C -0.7302 1.8318 1.4328
N -1.6393 -1.5527 -0.9183
H 1.8203 3.7373 1.6851
H -3.0012 0.4003 1.4643
O -1.5137 2.2854 2.2304
H 0.1186 4.2699 1.8089
O 0.4793 2.3191 1.1946
N -0.1361 0.1780 -0.2661
H 2.8092 -1.7918 -2.8052
H 1.7369 -3.1055 -3.2694
C 0.8196 3.4604 1.9927
O 0.4247 -1.3415 -1.8707
H 0.7968 3.1979 3.0468
C -2.2864 0.0187 0.7535
C -1.0496 0.6253 0.5962
H 2.9813 -3.3855 -2.0244
C 2.2813 -2.6680 -2.4356
C 1.3159 -2.2546 -1.3730

Harmonic vibrations (cm^-1): 17, 34, 58, 90, 96, 113, 145, 156, 206, 248, 310, 331, 359, 427, 448, 538, 555, 578, 606, 685, 705, 785, 809, 838, 887, 918, 969, 1010, 1014, 1021, 1046, 1071, 1107, 1186, 1188, 1223, 1229, 1241, 1316, 1364, 1404, 1422, 1473, 1481, 1487, 1494, 1498, 1506, 1609, 1629, 1781, 1833, 3069, 3069, 3145, 3152, 3186, 3189, 3193, 3241
Zero-point energy: 101.2 kcal/mol
Entropy at 298.15 K (vibrations below 60 cm^-1 counted as 60): 487.3 J/(mol K)
Rotational constants (GHz): 1.242, 0.416, 0.334